## Calculated electron affinities of radicals (gas phase, 298.15 K, ±0.5 kcal/mol)

{"radical": "C1C[N]C2CC2SC1", "anion": "C1C[N-]C2CC2SC1", "electron_affinity_kcal_per_mol": 26.0}
{"radical": "[O]CCOC=O", "anion": "O=COCC[O-]", "electron_affinity_kcal_per_mol": 52.8}
{"radical": "[CH2]S(=O)(=O)OC(C)[SiH3]", "anion": "[CH2-]S(=O)(=O)OC(C)[SiH3]", "electron_affinity_kcal_per_mol": 61.1}
{"radical": "[C]#CCn1cncn1", "anion": "[C-]#CCn1cncn1", "electron_affinity_kcal_per_mol": 85.6}